Reaction enthalpies from bond strengths (computed, isolated molecules, 298.15 K, bond dissociation enthalpies in kcal/mol, ±0.5 kcal/mol)

CC(=O)OC1CC1C=O + N -> CC(=O)OC1CC1C(N)=O + [H][H]
Broken: C-H in CC(=O)OC1CC1C=O 90.3, N-H in N 107.2
Formed: C-N in CC(=O)OC1CC1C(N)=O 100.0, H-H in [H][H] 104.1
ΔH = 197.5 - 204.1 = -6.6 kcal/mol

Nc1c[nH]c(O)c1 + Br -> NBr + Oc1ccc[nH]1
Broken: N-C in Nc1c[nH]c(O)c1 105.6, Br-H in Br 87.2
Formed: N-Br in NBr 52.1, C-H in Oc1ccc[nH]1 119.2
ΔH = 192.8 - 171.3 = 21.5 kcal/mol